# Bonds broken and formed (computed, isolated molecules, 298.15 K, bond dissociation enthalpies in kJ/mol, ±3 kJ/mol)

CC(=O)OCNc1cccc(C(C)C)c1 + methane (C) -> ethane (CC) + CCc1cccc(NCOC(C)=O)c1; broken C-C in CC(=O)OCNc1cccc(C(C)C)c1 320, C-H in methane (C) 438; formed C-C in ethane (CC) 377, C-H in CCc1cccc(NCOC(C)=O)c1 365; ΔH 758 - 742 = 16 kJ/mol